Calculated conformers of O=C1[C@H](c2ccccc2)CC[C@H]1[C@@H]1CO1 (isolated molecules, atoms numbered as in the SMILES, hydrogens last, ±0.4 kJ/mol):

conformer	shape	relative energy (kJ/mol)
1	C2-C3-C4-C5 -118°; C11-C12-C13-C14 142°	0.0
2	C2-C3-C4-C5 -123°; C11-C12-C13-C14 32°	5.0
3	C2-C3-C4-C5 1°; C11-C12-C13-C14 18°	7.4
4	C2-C3-C4-C5 -125°; C11-C12-C13-C14 -83°	9.6
5	C2-C3-C4-C5 -110°; C11-C12-C13-C14 -95°	14.8